Bond dissociation enthalpies, computed (isolated molecules, 298.15 K, machine-learned potential, ±0.5 kcal/mol):

O=C(O)C1C=C1:

| bond | radicals formed | bond dissociation enthalpy (kcal/mol) |
| --- | --- | --- |
| C-C | O=[C]O + [CH]1C=C1 | 95.7 |
| C-H | O=C(O)[C]1C=C1 + [H] | 98.6 |
| O-H | [O]C(=O)C1C=C1 + [H] | 108.9 |
| C-O | O=[C]C1C=C1 + [OH] | 109.1 |
| C-H | O=C(O)C1[C]=C1 + [H] | 111.4 |

O=C(NCC(F)(F)F)c1cccc(F)c1:

| bond | radicals formed | bond dissociation enthalpy (kcal/mol) |
| --- | --- | --- |
| C-C | [CH2]NC(=O)c1cccc(F)c1 + F[C](F)F | 92.2 |
| C-H | O=C(N[CH]C(F)(F)F)c1cccc(F)c1 + [H] | 94.4 |
| C-N | [NH]C(=O)c1cccc(F)c1 + [CH2]C(F)(F)F | 95.5 |
| C-N | O=[C]c1cccc(F)c1 + [NH]CC(F)(F)F | 97.1 |
| C-C | O=[C]NCC(F)(F)F + Fc1c[c]ccc1 | 102.0 |
| N-H | O=C([N]CC(F)(F)F)c1cccc(F)c1 + [H] | 107.4 |
| C-H | O=C(NCC(F)(F)F)c1[c]ccc(F)c1 + [H] | 111.9 |
| C-H | O=C(NCC(F)(F)F)c1c[c]cc(F)c1 + [H] | 113.4 |
| C-H | O=C(NCC(F)(F)F)c1[c]c(F)ccc1 + [H] | 113.7 |
| C-H | O=C(NCC(F)(F)F)c1cc[c]c(F)c1 + [H] | 115.6 |
| C-F | O=C(NCC(F)(F)F)c1c[c]ccc1 + [F] | 126.3 |
| C-F | O=C(NC[C](F)F)c1cccc(F)c1 + [F] | 127.9 |

C=CC(CF)OC(C)=N:

| bond | radicals formed | bond dissociation enthalpy (kcal/mol) |
| --- | --- | --- |
| C-O | C=C[CH]CF + CC(=N)[O] | 65.5 |
| C-C | C=C[CH]OC(C)=N + [CH2]F | 75.0 |
| C-H | C=C[C](CF)OC(C)=N + [H] | 85.6 |
| C-C | C=CC(CF)O[C]=N + [CH3] | 95.3 |
| C-H | [CH2]C(=N)OC(C=C)CF + [H] | 96.8 |
| C-C | [CH]=C + CC(=N)O[CH]CF | 97.7 |
| N-H | C=CC(CF)OC(C)=[N] + [H] | 98.5 |
| C-O | C=CC([O])CF + C[C]=N | 99.1 |
| C-H | C=CC([CH]F)OC(C)=N + [H] | 100.1 |
| C-H | C=[C]C(CF)OC(C)=N + [H] | 109.3 |
| C-H | [CH]=CC(CF)OC(C)=N + [H] | 111.8 |
| C-F | [CH2]C(C=C)OC(C)=N + [F] | 112.8 |

COc1ccc(C(=O)C(=O)N(C)C)cc1:

| bond | radicals formed | bond dissociation enthalpy (kcal/mol) |
| --- | --- | --- |
| C-O | [CH3] + CN(C)C(=O)C(=O)c1ccc([O])cc1 | 66.6 |
| C-C | COc1ccc([C]=O)cc1 + CN(C)[C]=O | 75.3 |
| C-N | COc1ccc(C(=O)[C]=O)cc1 + C[N]C | 89.7 |
| C-N | C[N]C(=O)C(=O)c1ccc(OC)cc1 + [CH3] | 91.5 |
| C-H | [CH2]N(C)C(=O)C(=O)c1ccc(OC)cc1 + [H] | 93.1 |
| C-H | [CH2]Oc1ccc(C(=O)C(=O)N(C)C)cc1 + [H] | 98.1 |
| C-C | COc1cc[c]cc1 + CN(C)C(=O)[C]=O | 100.2 |
| C-O | C[O] + CN(C)C(=O)C(=O)c1cc[c]cc1 | 103.3 |
| C-H | COc1[c]cc(C(=O)C(=O)N(C)C)cc1 + [H] | 112.7 |
| C-H | COc1c[c]c(C(=O)C(=O)N(C)C)cc1 + [H] | 113.1 |

C=Cc1cnc(O)cn1:

| bond | radicals formed | bond dissociation enthalpy (kcal/mol) |
| --- | --- | --- |
| O-H | C=Cc1cnc([O])cn1 + [H] | 91.3 |
| C-H | C=[C]c1cnc(O)cn1 + [H] | 106.3 |
| C-H | C=Cc1cnc(O)[c]n1 + [H] | 107.4 |
| C-H | C=Cc1[c]nc(O)cn1 + [H] | 108.2 |
| C-H | [CH]=Cc1cnc(O)cn1 + [H] | 111.8 |
| C-O | C=Cc1cn[c]cn1 + [OH] | 114.4 |
| C-C | [CH]=C + Oc1cn[c]cn1 | 114.7 |

CC(=O)Nc1ccc(Cl)o1:

| bond | radicals formed | bond dissociation enthalpy (kcal/mol) |
| --- | --- | --- |
| C-N | C[C]=O + [NH]c1ccc(Cl)o1 | 70.2 |
| N-H | CC(=O)[N]c1ccc(Cl)o1 + [H] | 84.6 |
| C-C | [CH3] + O=[C]Nc1ccc(Cl)o1 | 89.7 |
| C-H | [CH2]C(=O)Nc1ccc(Cl)o1 + [H] | 97.6 |
| C-Cl | CC(=O)Nc1cc[c]o1 + [Cl] | 101.6 |
| C-N | CC([NH])=O + Clc1cc[c]o1 | 117.6 |
| C-H | CC(=O)Nc1c[c]c(Cl)o1 + [H] | 121.0 |
| C-H | CC(=O)Nc1[c]cc(Cl)o1 + [H] | 121.7 |

CN(C)C1CCCCC1C(C)(C)C:

| bond | radicals formed | bond dissociation enthalpy (kcal/mol) |
| --- | --- | --- |
| C-N | C[N]C + CC(C)(C)C1[CH]CCCC1 | 74.4 |
| C-N | [CH3] + C[N]C1CCCCC1C(C)(C)C | 75.8 |
| C-C | CN(C)C1[CH]CCCC1 + C[C](C)C | 80.4 |
| C-C | C[C](C)C1CCCCC1N(C)C + [CH3] | 82.1 |
| C-H | [CH2]N(C)C1CCCCC1C(C)(C)C + [H] | 91.4 |
| C-H | CN(C)[C]1CCCCC1C(C)(C)C + [H] | 93.9 |
| C-H | CN(C)C1CCCC[C]1C(C)(C)C + [H] | 94.6 |
| C-H | CN(C)C1CCC[CH]C1C(C)(C)C + [H] | 98.3 |
| C-H | CN(C)C1[CH]CCCC1C(C)(C)C + [H] | 98.8 |
| C-H | CN(C)C1CC[CH]CC1C(C)(C)C + [H] | 98.8 |
| C-H | CN(C)C1C[CH]CCC1C(C)(C)C + [H] | 99.1 |
| C-H | [CH2]C(C)(C)C1CCCCC1N(C)C + [H] | 101.7 |

CN(C)c1cncc([N+](=O)[O-])c1:

| bond | radicals formed | bond dissociation enthalpy (kcal/mol) |
| --- | --- | --- |
| C-N | [CH3] + C[N]c1cncc([N+](=O)[O-])c1 | 72.2 |
| C-N | CN(C)c1c[c]cnc1 + O=[N+][O-] | 72.6 |
| C-H | [CH2]N(C)c1cncc([N+](=O)[O-])c1 + [H] | 91.0 |
| C-N | C[N]C + O=[N+]([O-])c1c[c]cnc1 | 97.0 |
| C-H | CN(C)c1[c]ncc([N+](=O)[O-])c1 + [H] | 105.2 |
| C-H | CN(C)c1cn[c]c([N+](=O)[O-])c1 + [H] | 110.3 |
| C-H | CN(C)c1[c]c([N+](=O)[O-])cnc1 + [H] | 114.1 |